**Isomers of C10H18SSi (computed, isolated molecules, 298.15 K, from a machine-learned potential, ±0.9 kJ/mol)**

{"isomer": "CS/C=C/C=C/C=C/[Si](C)(C)C", "enthalpy_above_the_lowest_of_these_kj_per_mol": 0.0}
{"isomer": "CS/C=C/C=C\\C=C\\[Si](C)(C)C", "enthalpy_above_the_lowest_of_these_kj_per_mol": 5.8}
{"isomer": "CS/C=C/C=C\\C=C/[Si](C)(C)C", "enthalpy_above_the_lowest_of_these_kj_per_mol": 7.6}
{"isomer": "CS/C=C/C=C/C=C\\[Si](C)(C)C", "enthalpy_above_the_lowest_of_these_kj_per_mol": 7.0}